## Conformers of O=Cc1ccc(Oc2nnc(C(=O)Nc3cccnc3)s2)cc1 (calculated, isolated molecules, atoms numbered as in the SMILES, hydrogens last, from a machine-learned potential, ±0.1 kcal/mol)

| conformer | shape | energy above the lowest (kcal/mol) |
| --- | --- | --- |
| 1 | O1-C2-C3-C4 180°; C5-C6-O7-C8 -47°; C6-O7-C8-N9 -8°; N10-C11-C12-O13 180°; C11-C12-N14-C15 179° | 0.00 |
| 2 | O1-C2-C3-C4 -179°; C5-C6-O7-C8 -125°; C6-O7-C8-N9 9°; N10-C11-C12-O13 -180°; C11-C12-N14-C15 180° | 0.03 |
| 3 | O1-C2-C3-C4 0°; C5-C6-O7-C8 -133°; C6-O7-C8-N9 8°; N10-C11-C12-O13 -180°; C11-C12-N14-C15 -180° | 1.09 |
| 4 | O1-C2-C3-C4 1°; C5-C6-O7-C8 82°; C6-O7-C8-N9 -175°; N10-C11-C12-O13 -180°; C11-C12-N14-C15 -179° | 1.12 |
| 5 | O1-C2-C3-C4 -180°; C5-C6-O7-C8 49°; C6-O7-C8-N9 -151°; N10-C11-C12-O13 -180°; C11-C12-N14-C15 -179° | 1.20 |